## Computed conformers of CC(=O)N/C=C/Br (gas phase, atoms numbered as in the SMILES, hydrogens last, machine-learned potential, ±0.1 kcal/mol)

| conformer | shape | ΔE (kcal/mol) |
| --- | --- | --- |
| 1 | C1-C2-N4-C5 -178°; C2-N4-C5-C6 -180° | 0.00 |
| 2 | C1-C2-N4-C5 -178°; C2-N4-C5-C6 -1° | 0.50 |
| 3 | C1-C2-N4-C5 1°; C2-N4-C5-C6 179° | 1.30 |
| 4 | C1-C2-N4-C5 -1°; C2-N4-C5-C6 0° | 4.30 |